## Computed dissociation curves (isolated molecules, molecules kept rigid in the shapes that they have in contact, zero with the same shapes far apart, from a machine-learned potential, ±0.1 kcal/mol)

### CN(C)N1CC1 and CCl (chloromethane), C···Cl

| distance (Å) | energy (kcal/mol) |
| --- | --- |
| 3.39 | -2.2 |
| 3.59 | -3.6 |
| 3.79 | -3.9 |
| 3.99 | -3.7 |
| 4.19 | -3.3 |
| 4.49 | -2.6 |
| 4.79 | -2.0 |
| 5.29 | -1.2 |
| 5.79 | -0.8 |
| 6.79 | -0.3 |
| 7.79 | -0.2 |
| 9.79 | -0.1 |

### SN1CC1 and ClC(Cl)Cl (chloroform), C···Cl

| distance (Å) | energy (kcal/mol) |
| --- | --- |
| 3.33 | -2.3 |
| 3.53 | -5.3 |
| 3.73 | -6.0 |
| 3.93 | -5.6 |
| 4.13 | -4.9 |
| 4.43 | -3.7 |
| 4.73 | -2.7 |
| 5.23 | -1.6 |
| 5.73 | -1.0 |
| 6.73 | -0.4 |
| 7.73 | -0.2 |
| 9.73 | -0.1 |

### NC(=S)C[SiH3] and Fc1ccccc1 (fluorobenzene), Si···C

| distance (Å) | energy (kcal/mol) |
| --- | --- |
| 3.46 | -3.2 |
| 3.66 | -5.1 |
| 3.86 | -5.5 |
| 4.06 | -5.3 |
| 4.26 | -4.7 |
| 4.56 | -3.8 |
| 4.86 | -2.9 |
| 5.36 | -1.9 |
| 5.86 | -1.2 |
| 6.86 | -0.5 |
| 7.86 | -0.2 |
| 9.86 | -0.1 |

### C/N=C/N and O=c1cc[nH]c(=O)[nH]1 (uracil), N···H

| distance (Å) | energy (kcal/mol) |
| --- | --- |
| 1.40 | -7.3 |
| 1.60 | -17.2 |
| 1.80 | -19.3 |
| 2.00 | -18.1 |
| 2.20 | -15.8 |
| 2.50 | -12.1 |
| 2.80 | -9.0 |
| 3.30 | -5.5 |
| 3.80 | -3.5 |
| 4.80 | -1.6 |
| 5.80 | -0.9 |
| 7.80 | -0.3 |